Geometry, calculated (isolated molecules, Å, at the energy minimum)

**C=Cc1cc2ccc(CN)cc2o1, C11H11NO**

24
C=Cc1cc2ccc(CN)cc2o1
C -1.2411 3.4058 -2.7681
C -0.7883 3.5365 -1.5162
C -0.4296 2.4306 -0.6603
C 0.0237 2.4052 0.6216
C 0.2034 1.0208 0.9599
C 0.6303 0.3066 2.0824
C 0.6682 -1.0766 2.0042
C 0.2867 -1.7695 0.8421
C 0.3107 -3.2783 0.8376
N 0.5959 -3.8054 -0.4941
C -0.1391 -1.0701 -0.2831
C -0.1658 0.3094 -0.1851
O -0.5515 1.1638 -1.1756
H -1.3655 2.4315 -3.2168
H -1.4942 4.2743 -3.3565
H -0.6685 4.5163 -1.0734
H 0.1997 3.2687 1.2395
H 0.9307 0.8165 2.9870
H 1.0048 -1.6474 2.8600
H -0.6730 -3.6520 1.1307
H 1.0165 -3.6133 1.6056
H 1.5420 -3.5693 -0.7651
H 0.5307 -4.8138 -0.4919
H -0.4269 -1.5903 -1.1845

Rotational constants (GHz): 1.922, 0.452, 0.370

**C=Cc1cc2ccc(N(C)C)cc2o1, C12H13NO**

27
C=Cc1cc2ccc(N(C)C)cc2o1
C -4.9741 0.6398 -0.2905
C -4.0785 1.5441 -0.7041
C -2.6491 1.3845 -0.6029
C -1.6277 2.2025 -0.9733
C -0.4138 1.5216 -0.6200
C 0.9575 1.7668 -0.7172
C 1.8485 0.8206 -0.2438
C 1.4165 -0.3944 0.3461
N 2.3441 -1.2961 0.8577
C 1.8740 -2.6312 1.1580
C 3.7080 -1.2096 0.3759
C 0.0417 -0.6578 0.4272
C -0.8178 0.3144 -0.0500
O -2.1767 0.2211 -0.0363
H -4.6594 -0.2919 0.1561
H -6.0323 0.8235 -0.3949
H -4.4039 2.4748 -1.1502
H -1.7382 3.1670 -1.4382
H 1.3306 2.6807 -1.1580
H 2.9035 1.0263 -0.3258
H 2.7026 -3.2135 1.5505
H 1.4672 -3.1461 0.2786
H 1.1017 -2.6000 1.9243
H 4.2874 -2.0064 0.8335
H 4.1632 -0.2657 0.6686
H 3.7792 -1.3054 -0.7140
H -0.3543 -1.5695 0.8425

Rotational constants (GHz): 1.883, 0.366, 0.308

**C=Cc1cc2ccc(S(C)(=O)=O)cc2o1, C11H10O3S**

25
C=Cc1cc2ccc(S(C)(=O)=O)cc2o1
C -0.4527 4.5612 1.4186
C -0.0430 3.5414 2.1802
C -0.0009 2.1665 1.7401
C 0.3834 1.0344 2.3901
C 0.2180 -0.0428 1.4578
C 0.4149 -1.4272 1.4889
C 0.1247 -2.1588 0.3494
C -0.3536 -1.5170 -0.8022
S -0.6850 -2.4835 -2.2390
C 0.8796 -2.5492 -3.0596
O -1.5812 -1.7415 -3.0765
O -1.0078 -3.8149 -1.8182
C -0.5673 -0.1447 -0.8651
C -0.2676 0.5548 0.2879
O -0.4030 1.8980 0.4561
H -0.4593 5.5686 1.8047
H -0.7867 4.4019 0.4040
H 0.2892 3.7077 3.1960
H 0.7378 0.9846 3.4047
H 0.7741 -1.9187 2.3814
H 0.2374 -3.2332 0.3364
H 1.1866 -1.5398 -3.3178
H 0.7206 -3.1435 -3.9569
H 1.6031 -3.0288 -2.4065
H -0.9613 0.3245 -1.7543

Rotational constants (GHz): 1.510, 0.272, 0.243

**C=Cc1cc2ccc(S)cc2o1, C10H8OS**

20
C=Cc1cc2ccc(S)cc2o1
C -3.3002 -1.0841 -1.8377
C -2.9832 -0.0050 -1.1134
C -1.6930 0.2234 -0.5091
C -1.2314 1.2553 0.2463
C 0.1298 0.9399 0.5762
C 1.1562 1.5462 1.3051
C 2.3764 0.8993 1.3976
C 2.5940 -0.3443 0.7765
S 4.1929 -1.0609 0.9799
C 1.5865 -0.9663 0.0460
C 0.3787 -0.2946 -0.0287
O -0.7245 -0.7369 -0.6911
H -2.5796 -1.8684 -2.0160
H -4.2874 -1.1932 -2.2595
H -3.7120 0.7756 -0.9402
H -1.7971 2.1262 0.5285
H 1.0088 2.5010 1.7893
H 3.1829 1.3539 1.9564
H 3.9731 -2.1457 0.2318
H 1.7291 -1.9214 -0.4377

Rotational constants (GHz): 2.444, 0.426, 0.362

**C=Cc1ccc2cc(-c3ccccc3)oc2c1, C16H12O**

29
C=Cc1ccc2cc(-c3ccccc3)oc2c1
C -4.7257 3.0734 -1.5565
C -3.4138 2.8173 -1.5826
C -2.7128 1.7431 -0.8696
C -3.3891 0.8290 -0.0322
C -2.7271 -0.1819 0.6380
C -1.3406 -0.2976 0.4766
C -0.3119 -1.1667 0.9707
C 0.8548 -0.7342 0.4191
C 2.2307 -1.1965 0.5323
C 2.5408 -2.3016 1.3319
C 3.8506 -2.7436 1.4402
C 4.8705 -2.0909 0.7523
C 4.5686 -0.9916 -0.0427
C 3.2579 -0.5443 -0.1545
O 0.6460 0.3530 -0.3956
C -0.6899 0.6134 -0.3557
C -1.3323 1.6326 -1.0351
H -5.4212 2.4820 -0.9782
H -5.1348 3.8953 -2.1244
H -2.7787 3.4545 -2.1878
H -4.4586 0.9214 0.0893
H -3.2722 -0.8668 1.2722
H -0.4245 -1.9961 1.6463
H 1.7551 -2.8148 1.8687
H 4.0772 -3.5987 2.0611
H 5.8902 -2.4381 0.8363
H 5.3543 -0.4784 -0.5786
H 3.0234 0.3097 -0.7721
H -0.7869 2.3170 -1.6697

Rotational constants (GHz): 1.933, 0.202, 0.183

**C=Cc1ccc2cc(C(=O)OC)oc2c1, C12H10O3**

25
C=Cc1ccc2cc(C(=O)OC)oc2c1
C -1.3005 4.5028 1.9897
C -0.6148 3.3554 1.9905
C -0.6729 2.2963 0.9759
C -1.4841 2.4036 -0.1784
C -1.5387 1.4077 -1.1310
C -0.7618 0.2559 -0.9404
C -0.5374 -0.9638 -1.6576
C 0.3503 -1.6703 -0.9126
C 0.9264 -2.9927 -1.1888
O 0.6429 -3.6374 -2.1684
O 1.7848 -3.3823 -0.2434
C 2.3722 -4.6670 -0.4827
O 0.7182 -1.0078 0.2275
C 0.0341 0.1671 0.2034
C 0.1030 1.1567 1.1710
H -1.1782 5.2134 2.7928
H -1.9934 4.7658 1.2033
H 0.0606 3.1602 2.8157
H -2.0784 3.2944 -0.3205
H -2.1652 1.5157 -2.0048
H -0.9611 -1.2905 -2.5906
H 3.0472 -4.8338 0.3479
H 1.6017 -5.4326 -0.5146
H 2.9117 -4.6636 -1.4258
H 0.7333 1.0469 2.0419

Rotational constants (GHz): 2.092, 0.271, 0.240